Conformers (computed, isolated molecules, atoms numbered as in the SMILES, hydrogens last, from a machine-learned potential, ±0.004 eV)

CC(=O)Nc1cccnc1C1CC1

conformer,shape,energy above the lowest (eV)
1,C1-C2-N4-C5 179°; C2-N4-C5-C6 11°; N9-C10-C11-C12 92°,0.000
2,C1-C2-N4-C5 -5°; C2-N4-C5-C6 107°; N9-C10-C11-C12 30°,0.063
3,C1-C2-N4-C5 4°; C2-N4-C5-C6 -65°; N9-C10-C11-C12 27°,0.087
4,C1-C2-N4-C5 -174°; C2-N4-C5-C6 114°; N9-C10-C11-C12 30°,0.088

CC(=O)Nc1cccnc1C=O

conformer,shape,energy above the lowest (eV)
1,C1-C2-N4-C5 -177°; C2-N4-C5-C6 -1°; N9-C10-C11-O12 -180°; hydrogen bond N4-H···O12 1.87 Å,0.000
2,C1-C2-N4-C5 1°; C2-N4-C5-C6 0°; N9-C10-C11-O12 180°; hydrogen bond N4-H···O12 1.87 Å,0.316

CC(=O)Nc1cccnc1Cc1ccccc1

conformer,shape,energy above the lowest (eV)
1,C1-C2-N4-C5 180°; C2-N4-C5-C6 -15°; N9-C10-C11-C12 -116°; C10-C11-C12-C13 -134°,0.000
2,C1-C2-N4-C5 174°; C2-N4-C5-C6 -13°; N9-C10-C11-C12 -115°; C10-C11-C12-C13 46°,0.002
3,C1-C2-N4-C5 175°; C2-N4-C5-C6 -13°; N9-C10-C11-C12 -116°; C10-C11-C12-C13 43°,0.007

CC(=O)Nc1cccnc1N(C)C

conformer,shape,energy above the lowest (eV)
1,C1-C2-N4-C5 -179°; C2-N4-C5-C6 8°; N9-C10-N11-C12 24°,0.000
2,C1-C2-N4-C5 -4°; C2-N4-C5-C6 46°; N9-C10-N11-C12 16°,0.152
3,C1-C2-N4-C5 -7°; C2-N4-C5-C6 113°; N9-C10-N11-C12 -7°,0.202

CC(=O)Nc1cccnc1NC(C)=O

conformer,shape,energy above the lowest (eV)
1,C1-C2-N4-C5 175°; C2-N4-C5-C6 -27°; N9-C10-N11-C12 -138°; C10-N11-C12-C13 169°; hydrogen bond N4-H···O14 1.77 Å,0.000
2,C1-C2-N4-C5 2°; C2-N4-C5-C6 53°; N9-C10-N11-C12 132°; C10-N11-C12-C13 -171°; hydrogen bond N4-H···O14 1.90 Å,0.184
3,C1-C2-N4-C5 179°; C2-N4-C5-C6 11°; N9-C10-N11-C12 38°; C10-N11-C12-C13 20°,0.240
4,C1-C2-N4-C5 14°; C2-N4-C5-C6 89°; N9-C10-N11-C12 -4°; C10-N11-C12-C13 -2°,0.310

CC(=O)Nc1ncccc1Br

conformer,shape,energy above the lowest (eV)
1,C1-C2-N4-C5 -1°; C2-N4-C5-N6 1°,0.000
2,C1-C2-N4-C5 -169°; C2-N4-C5-N6 120°,0.113
3,C1-C2-N4-C5 -178°; C2-N4-C5-N6 -2°,0.180
4,C1-C2-N4-C5 9°; C2-N4-C5-N6 114°,0.194